# Bond lengths and angles (computed, isolated molecules, atoms numbered as in the SMILES, hydrogens last)

## Cc1c(N(C(=O)c2ncn[nH]2)C(F)F)ccc2c(Cl)cnnc12

| bond | length (Å) |
| --- | --- |
| C1-C2 | 1.497 |
| C2:C3 | 1.372 |
| C3-N4 | 1.436 |
| N4-C5 | 1.372 |
| C5=O6 | 1.219 |
| C5-C7 | 1.484 |
| C7:N8 | 1.323 |
| N8:C9 | 1.356 |
| C9:N10 | 1.326 |
| N10:N11 | 1.339 |
| N4-C12 | 1.427 |
| C12-F13 | 1.352 |
| C12-F14 | 1.351 |
| C3:C15 | 1.416 |
| C15:C16 | 1.363 |
| C16:C17 | 1.415 |
| C17:C18 | 1.404 |
| C18-Cl19 | 1.721 |
| C18:C20 | 1.371 |
| C20:N21 | 1.353 |
| N21:N22 | 1.302 |
| N22:C23 | 1.360 |
| C23:C2 | 1.431 |
| N11:C7 | 1.343 |
| C23:C17 | 1.416 |
| C1-H24 | 1.091 |
| C1-H25 | 1.086 |
| C1-H26 | 1.086 |
| C9-H27 | 1.075 |
| N11-H28 | 1.006 |
| C12-H29 | 1.083 |
| C15-H30 | 1.080 |
| C16-H31 | 1.079 |
| C20-H32 | 1.080 |

| angle | value (degrees) |
| --- | --- |
| C1-C2-C3 | 123.7 |
| C1-C2-C23 | 119.3 |
| C3-C2-C23 | 116.9 |
| C2-C3-N4 | 120.1 |
| C2-C3-C15 | 122.6 |
| N4-C3-C15 | 117.3 |
| C3-N4-C5 | 124.5 |
| C3-N4-C12 | 117.8 |
| C5-N4-C12 | 117.2 |
| N4-C5-O6 | 123.3 |
| N4-C5-C7 | 118.5 |
| O6-C5-C7 | 118.2 |
| C5-C7-N8 | 132.3 |
| C5-C7-N11 | 117.8 |

## CC[C@@H](C)CC(=O)OC

| bond | length (Å) |
| --- | --- |
| C1-C2 | 1.522 |
| C2-C3 | 1.528 |
| C3-C4 | 1.524 |
| C3-C5 | 1.524 |
| C5-C6 | 1.506 |
| C6=O7 | 1.205 |
| C6-O8 | 1.344 |
| O8-C9 | 1.431 |
| C1-H10 | 1.089 |
| C1-H11 | 1.089 |
| C1-H12 | 1.090 |
| C2-H13 | 1.091 |
| C2-H14 | 1.095 |
| C3-H15 | 1.093 |
| C4-H16 | 1.092 |
| C4-H17 | 1.088 |
| C4-H18 | 1.090 |
| C5-H19 | 1.093 |
| C5-H20 | 1.091 |
| C9-H21 | 1.087 |
| C9-H22 | 1.084 |
| C9-H23 | 1.087 |

| angle | value (degrees) |
| --- | --- |
| C1-C2-C3 | 113.8 |
| C2-C3-C4 | 112.0 |
| C2-C3-C5 | 110.3 |
| C4-C3-C5 | 109.6 |
| C3-C5-C6 | 113.5 |
| C5-C6-O7 | 125.7 |
| C5-C6-O8 | 111.2 |
| O7-C6-O8 | 123.1 |
| C6-O8-C9 | 114.4 |